Reaction thermochemistry (computed, gas phase, 298.15 K, from a machine-learned potential, ±3 kJ/mol):

reaction	ΔH (kJ/mol)	Gibbs energy of reaction (kJ/mol)
C=CC1C=C(C(N)=O)C1 + hydrogen chloride (Cl) → C=CC1CC(Cl)(C(N)=O)C1	-82	-29
Sc1cc(Cl)ccn1 + chlorine (ClCl) → Sc1cc(Cl)cc(Cl)n1 + hydrogen chloride (Cl)	-125	-123
C#CC1CCCC1Br + chlorine (ClCl) → C#CC1CCC(Cl)C1Br + hydrogen chloride (Cl)	-124	-121
CC(=O)ONCC(F)F + chlorine (ClCl) → CC(=O)ONC(Cl)C(F)F + hydrogen chloride (Cl)	-121	-118